**Geometry and vibrations (computed, gas phase, Å, at the energy minimum)**

**NCN1C[C@@H](C(F)(F)F)CC1=O, C6H9F3N2O**

Harmonic vibrations (cm^-1): 42, 52, 68, 105, 145, 184, 254, 274, 316, 358, 384, 443, 498, 524, 571, 600, 634, 670, 691, 776, 847, 857, 892, 938, 971, 1056, 1069, 1120, 1129, 1158, 1185, 1207, 1217, 1253, 1275, 1300, 1304, 1340, 1346, 1396, 1420, 1435, 1464, 1480, 1491, 1541, 1665, 1774, 3015, 3076, 3082, 3092, 3105, 3146, 3150, 3518, 3610
Zero-point energy: 102.2 kcal/mol
Entropy at 298.15 K (vibrations below 60 cm^-1 counted as 60): 445.2 J/(mol K)
Rotational constants (GHz): 1.808, 0.544, 0.478

21
NCN1C[C@@H](C(F)(F)F)CC1=O
N -1.93 1.99 -1.30
C -1.79 0.57 -1.47
N -0.87 -0.10 -0.56
C 0.56 -0.09 -0.75
C 1.06 -0.95 0.42
C 2.45 -0.57 0.86
F 3.32 -0.66 -0.15
F 2.50 0.68 1.32
F 2.89 -1.37 1.84
C -0.00 -0.79 1.50
C -1.24 -0.37 0.73
O -2.37 -0.25 1.17
H -2.29 2.21 -0.38
H -1.05 2.48 -1.42
H -2.76 0.11 -1.32
H -1.45 0.36 -2.48
H 0.83 -0.50 -1.72
H 0.97 0.93 -0.68
H 1.12 -1.99 0.10
H 0.25 0.02 2.19
H -0.19 -1.69 2.08

**NCN1C[C@@H](C(N)=O)CC1=O, C6H11N3O2**

Harmonic vibrations (cm^-1): 46, 64, 100, 119, 153, 254, 263, 300, 324, 392, 441, 480, 522, 552, 602, 658, 683, 726, 773, 794, 843, 892, 934, 966, 987, 1018, 1047, 1075, 1081, 1124, 1179, 1198, 1230, 1243, 1305, 1326, 1332, 1344, 1386, 1398, 1430, 1464, 1478, 1501, 1539, 1651, 1663, 1755, 1772, 3036, 3067, 3069, 3088, 3125, 3129, 3145, 3487, 3500, 3591, 3685
Zero-point energy: 116.3 kcal/mol
Entropy at 298.15 K (vibrations below 60 cm^-1 counted as 60): 426.8 J/(mol K)
Rotational constants (GHz): 1.712, 0.909, 0.776

22
NCN1C[C@@H](C(N)=O)CC1=O
N 1.82 -0.97 1.23
C 2.09 0.21 0.40
N 0.87 0.68 -0.18
C 0.26 0.05 -1.34
C -1.25 0.24 -1.11
C -1.93 -0.92 -0.40
N -1.17 -1.68 0.42
O -3.13 -1.11 -0.55
C -1.31 1.49 -0.22
C -0.01 1.43 0.56
O 0.24 1.92 1.64
H 1.54 -0.67 2.15
H 2.66 -1.53 1.34
H 2.52 1.04 0.97
H 2.78 -0.07 -0.39
H 0.54 -1.00 -1.40
H 0.58 0.54 -2.26
H -1.79 0.38 -2.04
H -0.19 -1.52 0.61
H -1.65 -2.40 0.94
H -1.32 2.40 -0.81
H -2.16 1.51 0.45